Computed vibrations of C/C(=C\c1ccncc1)[S@@](C)=O, C9H11NOS (gas phase, harmonic)

Harmonic vibrations (cm^-1): 36, 67, 95, 115, 185, 207, 221, 244, 277, 298, 348, 388, 404, 421, 498, 544, 595, 675, 688, 729, 762, 824, 850, 885, 926, 950, 974, 983, 984, 1004, 1009, 1054, 1091, 1105, 1113, 1140, 1231, 1245, 1272, 1326, 1352, 1377, 1418, 1443, 1456, 1471, 1496, 1498, 1530, 1596, 1643, 1696, 3029, 3046, 3094, 3124, 3142, 3154, 3160, 3173, 3176, 3196, 3214
Zero-point energy: 114.7 kcal/mol
Entropy at 298.15 K (vibrations below 60 cm^-1 counted as 60): 452.1 J/(mol K)
Rotational constants (GHz): 2.156, 0.394, 0.351